## Computed enthalpies of isomers (gas phase, 298.15 K)

### C11H12ClNO (±0.6 kcal/mol)

{"isomer": "C=CCC(=O)NCc1ccc(Cl)cc1", "delta_h_relative_to_the_lowest_isomer_listed_kcal_per_mol": 0.0}
{"isomer": "N#CC[C@@H](CO)Cc1ccc(Cl)cc1", "delta_h_relative_to_the_lowest_isomer_listed_kcal_per_mol": 0.8}
{"isomer": "N#Cc1ccc([C@@H](CO)CCCl)cc1", "delta_h_relative_to_the_lowest_isomer_listed_kcal_per_mol": 1.6}
{"isomer": "O=C(CCc1ccccc1)/N=C/CCl", "delta_h_relative_to_the_lowest_isomer_listed_kcal_per_mol": 4.2}
{"isomer": "COc1ccc([C@@H](C#N)CCCl)cc1", "delta_h_relative_to_the_lowest_isomer_listed_kcal_per_mol": 9.4}
{"isomer": "CC(=O)C/C=N/Cc1ccc(Cl)cc1", "delta_h_relative_to_the_lowest_isomer_listed_kcal_per_mol": 9.6}
{"isomer": "COC[C@@H](Cl)Cc1ccc(C#N)cc1", "delta_h_relative_to_the_lowest_isomer_listed_kcal_per_mol": 9.8}
{"isomer": "C=CCC[C@@H](N=O)c1ccc(Cl)cc1", "delta_h_relative_to_the_lowest_isomer_listed_kcal_per_mol": 60.9}

### C3H2F3N3O2 (±0.5 kcal/mol)

{"isomer": "[N-]=[N+]=NC(=O)COC(F)(F)F", "delta_h_relative_to_the_lowest_isomer_listed_kcal_per_mol": 0.0}
{"isomer": "FC(F)(F)OCc1nnon1", "delta_h_relative_to_the_lowest_isomer_listed_kcal_per_mol": 26.1}

### C8H16O4S (±0.6 kcal/mol)

{"isomer": "CCCC(=O)O[C@@H](C)CS(C)(=O)=O", "delta_h_relative_to_the_lowest_isomer_listed_kcal_per_mol": 0.0}
{"isomer": "CC(C)[C@@H]1CO[C@@H](OS(C)(=O)=O)C1", "delta_h_relative_to_the_lowest_isomer_listed_kcal_per_mol": 8.3}
{"isomer": "CO[C@@](O)(CS(C)(=O)=O)C1CCC1", "delta_h_relative_to_the_lowest_isomer_listed_kcal_per_mol": 32.5}
{"isomer": "CO[C@@](O)(CC1CCC1)S(C)(=O)=O", "delta_h_relative_to_the_lowest_isomer_listed_kcal_per_mol": 38.8}
{"isomer": "COC(CC(C)=O)(C[S@@](C)=O)OC", "delta_h_relative_to_the_lowest_isomer_listed_kcal_per_mol": 40.7}
{"isomer": "C=CCCC(OC)(OC)S(C)(=O)=O", "delta_h_relative_to_the_lowest_isomer_listed_kcal_per_mol": 49.5}
{"isomer": "CS(=O)(=O)COCOCC1CCC1", "delta_h_relative_to_the_lowest_isomer_listed_kcal_per_mol": 51.4}
{"isomer": "COC(CC1CC1)(OC)S(C)(=O)=O", "delta_h_relative_to_the_lowest_isomer_listed_kcal_per_mol": 56.0}

### C14H22ClNOS (±0.3 kcal/mol)

{"isomer": "COCC#C[C@@]1(Cl)N[C@H]2CCC[C@@H]2C[C@@H](C)[C@H]1S", "delta_h_relative_to_the_lowest_isomer_listed_kcal_per_mol": 0.0}
{"isomer": "COCC#C[C@@]1(Cl)N[C@H]2CCC[C@@H]2C[C@H](C)[C@@H]1S", "delta_h_relative_to_the_lowest_isomer_listed_kcal_per_mol": 2.4}
{"isomer": "COCC#C[C@@]1(Cl)N[C@H]2CCC[C@@H]2C[C@@H](C)[C@@H]1S", "delta_h_relative_to_the_lowest_isomer_listed_kcal_per_mol": 2.6}
{"isomer": "COCC#C[C@@]1(Cl)N[C@@H]2CCC[C@@H]2C[C@@H](C)[C@@H]1S", "delta_h_relative_to_the_lowest_isomer_listed_kcal_per_mol": 3.7}

### C14H19N2PS (±0.8 kcal/mol)

{"isomer": "C=Cc1nncc2c1[C@@H](P(C)C)[C@](S)(C=C)CC2", "delta_h_relative_to_the_lowest_isomer_listed_kcal_per_mol": 0.0}
{"isomer": "C#Cc1ccc(/N=N/[C@@H]2CCCC[C@@H]2P(C)C)s1", "delta_h_relative_to_the_lowest_isomer_listed_kcal_per_mol": 24.4}

### C12H14O2 (±0.2 kcal/mol)

{"isomer": "CC(=O)C[C@@H](c1ccccc1)[C@@H]1CO1", "delta_h_relative_to_the_lowest_isomer_listed_kcal_per_mol": 0.0}
{"isomer": "CC(=O)C[C@@H](c1ccccc1)[C@H]1CO1", "delta_h_relative_to_the_lowest_isomer_listed_kcal_per_mol": 0.2}

### C5H7ClO (±0.17 kcal/mol)

{"isomer": "C=CC[C@@H]1O[C@@H]1Cl", "delta_h_relative_to_the_lowest_isomer_listed_kcal_per_mol": 0.0}
{"isomer": "C=CC[C@@H]1O[C@H]1Cl", "delta_h_relative_to_the_lowest_isomer_listed_kcal_per_mol": 0.0}

### C11H15NOS2 (±0.7 kcal/mol)

{"isomer": "O=C(NCS)[C@@H](S)CCc1ccccc1", "delta_h_relative_to_the_lowest_isomer_listed_kcal_per_mol": 0.0}
{"isomer": "O=C(Nc1ccsc1)[C@@H]1CCCCSC1", "delta_h_relative_to_the_lowest_isomer_listed_kcal_per_mol": 6.2}
{"isomer": "Cc1c(S)ccc(CC=O)c1SCCN", "delta_h_relative_to_the_lowest_isomer_listed_kcal_per_mol": 19.2}
{"isomer": "c1nc(CS[C@@]23CCC[C@@H]2CCS3)co1", "delta_h_relative_to_the_lowest_isomer_listed_kcal_per_mol": 19.3}
{"isomer": "c1cc(CS[C@@H]2C[C@H]3CS[C@H]3CO2)c[nH]1", "delta_h_relative_to_the_lowest_isomer_listed_kcal_per_mol": 37.7}
{"isomer": "C=Cc1sccc1S[C@@H]1NCCCCO1", "delta_h_relative_to_the_lowest_isomer_listed_kcal_per_mol": 40.0}
{"isomer": "C#C[C@@]12SCS[C@@H]1N[C@H]1CCCC[C@]12O", "delta_h_relative_to_the_lowest_isomer_listed_kcal_per_mol": 50.9}